## Computed reaction energies (isolated molecules, 298.15 K, from a machine-learned potential, ±4 kJ/mol)

reaction	reaction enthalpy (kJ/mol)	ΔG (kJ/mol)
CS(=O)(=O)C(O)(O)Cc1ccc(Cl)cc1 = CS(=O)(=O)C(O)=Cc1ccc(Cl)cc1 + O	61.9	12.4
CS(=O)(=O)C(O)(O)Cc1ccc(Cl)cc1 + O[N+](=O)[O-] = CS(=O)(=O)C(O)(O)Cc1ccc(Cl)c([N+](=O)[O-])c1 + O	-96.6	-90.2
CS(=O)(=O)C(O)(O)Cc1ccc(Cl)cc1 + O[N+](=O)[O-] = CS(=O)(=O)C(O)(O)Cc1ccc(Cl)cc1[N+](=O)[O-] + O	-114.5	-103.3
CS(=O)(=O)C(O)(O)Cc1ccc(Cl)cc1 + C = CC(O)(O)S(C)(=O)=O + Cc1ccc(Cl)cc1	14.7	-1.2
CS(=O)(=O)C(O)(O)Cc1ccc([N+](=O)[O-])cc1 + C = CC(O)(O)S(C)(=O)=O + Cc1ccc([N+](=O)[O-])cc1	10.9	-5.7
CS(=O)(=O)C(O)(O)Cc1ccc([N+](=O)[O-])cc1 + O[N+](=O)[O-] = CS(=O)(=O)C(O)(O)Cc1ccc([N+](=O)[O-])c([N+](=O)[O-])c1 + O	-78.1	-71.3
CS(=O)(=O)C(O)(O)Cc1ccc([N+](=O)[O-])cc1 + C = CCc1ccc([N+](=O)[O-])cc1 + CS(=O)(=O)C(O)O	42.8	26.3
CS(=O)(=O)C(O)(O)Cc1ccc([N+](=O)[O-])cc1 + ClCl = O=[N+]([O-])c1ccc(CC(O)(O)S(=O)(=O)CCl)cc1 + Cl	-88.8	-86.2